Conformers (computed, gas phase, atoms numbered as in the SMILES, hydrogens last, ±0.4 kJ/mol)

O=C(O)C/C=C/C=N/B(O)O

| conformer | shape | energy above the lowest (kJ/mol) |
| --- | --- | --- |
| 1 | O1-C2-O3-H12 -1°; O1-C2-C4-C5 124°; C2-C4-C5-C6 -120°; C5-C6-C7-N8 -180°; C7-N8-B9-O10 -142° | 0.0 |
| 2 | O1-C2-O3-H12 1°; O1-C2-C4-C5 -123°; C2-C4-C5-C6 122°; C5-C6-C7-N8 -179°; C7-N8-B9-O10 167° | 0.4 |
| 3 | O1-C2-O3-H12 0°; O1-C2-C4-C5 130°; C2-C4-C5-C6 -120°; C5-C6-C7-N8 179°; C7-N8-B9-O10 89° | 17.4 |

O=C(O)C/C=C/C=N\B(O)O

| conformer | shape | energy above the lowest (kJ/mol) |
| --- | --- | --- |
| 1 | O1-C2-O3-H12 -1°; O1-C2-C4-C5 -15°; C2-C4-C5-C6 -130°; C5-C6-C7-N8 -178°; C7-N8-B9-O10 -72° | 0.0 |
| 2 | O1-C2-O3-H12 0°; O1-C2-C4-C5 -13°; C2-C4-C5-C6 -132°; C5-C6-C7-N8 178°; C7-N8-B9-O10 -113° | 0.5 |
| 3 | O1-C2-O3-H12 0°; O1-C2-C4-C5 129°; C2-C4-C5-C6 -120°; C5-C6-C7-N8 178°; C7-N8-B9-O10 74° | 2.7 |

O=C(O)C/C=C\C=N/B(O)O

| conformer | shape | energy above the lowest (kJ/mol) |
| --- | --- | --- |
| 1 | O1-C2-O3-H12 0°; O1-C2-C4-C5 123°; C2-C4-C5-C6 -115°; C5-C6-C7-N8 178°; C7-N8-B9-O10 77° | 0.0 |
| 2 | O1-C2-O3-H12 -1°; O1-C2-C4-C5 126°; C2-C4-C5-C6 -117°; C5-C6-C7-N8 -176°; C7-N8-B9-O10 109° | 0.6 |
| 3 | O1-C2-O3-H12 -1°; O1-C2-C4-C5 118°; C2-C4-C5-C6 -119°; C5-C6-C7-N8 -178°; C7-N8-B9-O10 92° | 4.4 |